Conformers (calculated, isolated molecules, atoms numbered as in the SMILES, hydrogens last, ±0.4 kJ/mol)

**C=C/C=C(/C(=O)SC)c1ccc(C(F)(F)F)cc1**

{"conformer": "1", "shape": "C1-C2-C3-C4 179°; C3-C4-C5-O6 -4°; C4-C5-S7-C8 -179°; C3-C4-C9-C10 -72°; C11-C12-C13-F14 -28°", "energy_above_the_lowest_kj_per_mol": 0.0}
{"conformer": "2", "shape": "C1-C2-C3-C4 178°; C3-C4-C5-O6 -5°; C4-C5-S7-C8 -178°; C3-C4-C9-C10 112°; C11-C12-C13-F14 -157°", "energy_above_the_lowest_kj_per_mol": 0.0}
{"conformer": "3", "shape": "C1-C2-C3-C4 180°; C3-C4-C5-O6 0°; C4-C5-S7-C8 180°; C3-C4-C9-C10 -91°; C11-C12-C13-F14 -32°", "energy_above_the_lowest_kj_per_mol": 0.3}
{"conformer": "4", "shape": "C1-C2-C3-C4 177°; C3-C4-C5-O6 177°; C4-C5-S7-C8 179°; C3-C4-C9-C10 126°; C11-C12-C13-F14 137°", "energy_above_the_lowest_kj_per_mol": 4.1}
{"conformer": "5", "shape": "C1-C2-C3-C4 -180°; C3-C4-C5-O6 -177°; C4-C5-S7-C8 -180°; C3-C4-C9-C10 92°; C11-C12-C13-F14 46°", "energy_above_the_lowest_kj_per_mol": 7.0}

**C=C/C=C(\C(=O)SC)c1ccc(C(F)(F)F)cc1**

{"conformer": "1", "shape": "C1-C2-C3-C4 180°; C3-C4-C5-O6 -28°; C4-C5-S7-C8 -176°; C3-C4-C9-C10 130°; C11-C12-C13-F14 -37°", "energy_above_the_lowest_kj_per_mol": 0.0}
{"conformer": "2", "shape": "C1-C2-C3-C4 -179°; C3-C4-C5-O6 25°; C4-C5-S7-C8 175°; C3-C4-C9-C10 50°; C11-C12-C13-F14 61°", "energy_above_the_lowest_kj_per_mol": 0.2}
{"conformer": "3", "shape": "C1-C2-C3-C4 -179°; C3-C4-C5-O6 106°; C4-C5-S7-C8 -177°; C3-C4-C9-C10 35°; C11-C12-C13-F14 -131°", "energy_above_the_lowest_kj_per_mol": 2.7}
{"conformer": "4", "shape": "C1-C2-C3-C4 -179°; C3-C4-C5-O6 106°; C4-C5-S7-C8 -178°; C3-C4-C9-C10 -145°; C11-C12-C13-F14 160°", "energy_above_the_lowest_kj_per_mol": 3.9}

**C=C/C=C(/C(=O)SC)c1ccc(Cl)cc1**

{"conformer": "1", "shape": "C1-C2-C3-C4 -179°; C3-C4-C5-O6 7°; C4-C5-S7-C8 178°; C3-C4-C9-C10 69°", "energy_above_the_lowest_kj_per_mol": 0.0}
{"conformer": "2", "shape": "C1-C2-C3-C4 180°; C3-C4-C5-O6 0°; C4-C5-S7-C8 -180°; C3-C4-C9-C10 -89°", "energy_above_the_lowest_kj_per_mol": 0.4}
{"conformer": "3", "shape": "C1-C2-C3-C4 177°; C3-C4-C5-O6 -153°; C4-C5-S7-C8 -177°; C3-C4-C9-C10 -56°", "energy_above_the_lowest_kj_per_mol": 4.2}
{"conformer": "4", "shape": "C1-C2-C3-C4 178°; C3-C4-C5-O6 -170°; C4-C5-S7-C8 -180°; C3-C4-C9-C10 124°", "energy_above_the_lowest_kj_per_mol": 4.4}

**C=C/C=C(\C(=O)SC)c1ccc(Cl)cc1**

{"conformer": "1", "shape": "C1-C2-C3-C4 -179°; C3-C4-C5-O6 25°; C4-C5-S7-C8 175°; C3-C4-C9-C10 50°", "energy_above_the_lowest_kj_per_mol": 0.0}
{"conformer": "2", "shape": "C1-C2-C3-C4 -178°; C3-C4-C5-O6 108°; C4-C5-S7-C8 -177°; C3-C4-C9-C10 36°", "energy_above_the_lowest_kj_per_mol": 2.8}